One bond to hydrogen stretched or pressed, calculated positions (Å) and forces (eV/Å, ±0.009). Atoms in the order of the SMILES, hydrogens last

molecule                           bond    relaxed length (Å)  length (Å)  force on H, away from its neighbour (eV/Å)  energy above the relaxed shape (eV)
Br[C@@H](CC[C@H]1CO1)C1CC1         C4–H15  1.089               1.198       -2.613                                      0.156
C#CC/C=C\[C@@H]1C[C@H]1S(C)(=O)=O  C6–H18  1.080               1.188       -2.769                                      0.165

**Br[C@@H](CC[C@H]1CO1)C1CC1**

atom x y z Fx Fy Fz
Br1 -1.964 2.737 -0.257 -0.002 0.005 0.002
C2 -0.750 1.187 -0.111 0.008 0.001 -0.003
C3 -0.875 0.384 -1.396 0.102 -0.021 0.029
C4 -0.180 -0.977 -1.326 2.192 0.271 0.579
C5 -0.855 -1.923 -0.377 0.169 -0.019 0.073
C6 -0.117 -2.970 0.325 -0.056 0.019 0.008
O7 -0.534 -1.787 1.015 -0.017 -0.024 -0.018
C8 0.629 1.686 0.172 0.009 0.000 0.011
C9 1.534 0.862 1.059 -0.004 0.039 -0.012
C10 0.963 2.159 1.554 0.001 0.000 0.017
H11 -1.137 0.633 0.742 -0.002 0.004 0.000
H12 -0.456 0.974 -2.214 -0.002 -0.001 -0.001
H13 -1.931 0.234 -1.624 0.008 -0.021 0.004
H14 -0.203 -1.428 -2.322 0.093 0.017 0.029
H15 0.970 -0.856 -1.012 -2.506 -0.276 -0.688
H16 -1.914 -2.090 -0.552 -0.009 0.015 -0.021
H17 -0.624 -3.876 0.632 0.001 0.010 -0.003
H18 0.951 -3.050 0.168 0.022 0.005 -0.005
H19 1.095 2.216 -0.649 -0.006 -0.006 0.003
H20 2.584 0.836 0.806 0.004 -0.008 -0.003
H21 1.127 -0.054 1.458 -0.008 -0.006 0.006
H22 0.171 2.109 2.287 0.008 0.003 -0.002
H23 1.622 3.007 1.650 -0.005 -0.004 -0.002

**C#CC/C=C\[C@@H]1C[C@H]1S(C)(=O)=O**

atom x y z Fx Fy Fz
C1 2.884 -1.437 -1.152 0.001 -0.001 -0.007
C2 2.400 -1.490 -0.050 -0.003 0.001 -0.001
C3 1.781 -1.558 1.276 0.022 0.019 0.022
C4 0.380 -2.113 1.211 -0.044 0.004 -0.008
C5 -0.726 -1.376 1.074 0.132 0.000 0.016
C6 -0.763 0.090 0.952 2.119 1.310 0.431
C7 -2.015 0.857 1.269 0.093 0.007 0.005
C8 -1.604 0.678 -0.162 0.073 0.024 0.050
S9 -0.972 2.079 -1.001 0.012 0.050 -0.005
C10 0.232 1.383 -2.086 0.019 0.002 -0.015
O11 -2.018 2.646 -1.798 -0.001 -0.008 0.007
O12 -0.285 2.888 -0.033 -0.007 0.008 -0.014
H13 3.324 -1.400 -2.118 -0.001 0.004 0.008
H14 2.396 -2.188 1.919 0.006 -0.010 0.000
H15 1.785 -0.562 1.720 0.006 -0.041 -0.010
H16 0.287 -3.190 1.246 -0.001 0.014 0.006
H17 -1.682 -1.885 1.017 -0.018 0.015 0.002
H18 0.245 0.685 1.158 -2.362 -1.356 -0.500
H19 -2.884 0.303 1.588 -0.021 -0.020 0.017
H20 -1.890 1.840 1.694 -0.009 0.017 -0.001
H21 -2.175 0.015 -0.796 -0.001 -0.021 -0.016
H22 0.976 0.843 -1.505 0.003 -0.001 0.009
H23 0.687 2.222 -2.609 -0.017 -0.012 0.009
H24 -0.270 0.726 -2.791 -0.003 -0.002 -0.003